Enthalpies of isomers, computed (gas phase, 298.15 K)

C10H11NO4 (±0.2 kcal/mol)

isomer,ΔH relative to the lowest isomer listed (kcal/mol)
COC(=O)c1cc(/C=N\O)ccc1CO,2.1
COC(=O)c1cc(/C=N/O)ccc1CO,0.0

C6H7FO3 (±0.5 kcal/mol)

isomer,ΔH relative to the lowest isomer listed (kcal/mol)
O=C/C(O)=C/C(=O)CCF,10.5
O=C(O)/C=C/C(=O)CCF,0.0
O=C(F)/C=C/[C@@H](O)[C@@H]1CO1,29.7
COC(=O)/C=C/[C@@H](F)C=O,16.4
O=C1OC[C@@H]([C@@H]2CO2)[C@@H]1F,25.5

C8H9F3O4 (±0.7 kcal/mol)

isomer,ΔH relative to the lowest isomer listed (kcal/mol)
CC(=O)C[C@@H](O)/C=C\C(=O)OC(F)(F)F,18.9
C=C[C@@H](OC(=O)C[C@@H]1CO1)OC(F)(F)F,52.0
CC(=O)CCC(=O)OC(=O)CC(F)(F)F,0.0
C=C(C)CC(=O)OC(=O)COC(F)(F)F,20.5